Electron affinities of radicals (calculated, isolated molecules, 298.15 K, from a machine-learned potential, ±0.5 kcal/mol)

radical,anion,electron affinity (kcal/mol)
CCC1C[N]C(NO)C1,CCC1C[N-]C(NO)C1,34.7
CCC1CNC([N]O)C1,CCC1CNC([N-]O)C1,12.3
CCC1CNC(N[O])C1,CCC1CNC(N[O-])C1,18.5